## Bonds broken and formed, calculated (gas phase, 298.15 K, bond dissociation enthalpies in kJ/mol, ±2 kJ/mol)

CSC(N)C(=O)O + hydrogen peroxide (OO) → O=C(O)O + CSC(N)O: ΔH -289 kJ/mol
  broken: C-C in CSC(N)C(=O)O 344, O-O in hydrogen peroxide (OO) 210
  formed: C-O in O=C(O)O 465, C-O in CSC(N)O 378

CSNC(O)C(=O)O + hydrogen chloride (Cl) → O=C(O)C(O)Cl + CSN: ΔH 27 kJ/mol
  broken: C-N in CSNC(O)C(=O)O 227, Cl-H in hydrogen chloride (Cl) 431
  formed: C-Cl in O=C(O)C(O)Cl 286, N-H in CSN 345